Computed bond lengths and angles (isolated molecules, atoms numbered as in the SMILES, hydrogens last):

**CN(C)/C=C/c1cccc(Br)c1**

| bond | length (Å) |
| --- | --- |
| C1-N2 | 1.443 |
| N2-C3 | 1.449 |
| N2-C4 | 1.376 |
| C4=C5 | 1.348 |
| C5-C6 | 1.462 |
| C6:C7 | 1.400 |
| C7:C8 | 1.388 |
| C8:C9 | 1.390 |
| C9:C10 | 1.388 |
| C10-Br11 | 1.893 |
| C10:C12 | 1.385 |
| C12:C6 | 1.402 |

| angle | value (degrees) |
| --- | --- |
| C1-N2-C3 | 114.7 |
| C1-N2-C4 | 117.4 |
| C3-N2-C4 | 116.1 |
| N2-C4-C5 | 126.8 |
| C4-C5-C6 | 123.8 |
| C5-C6-C7 | 119.4 |
| C5-C6-C12 | 122.6 |
| C7-C6-C12 | 118.0 |
| C6-C7-C8 | 121.2 |
| C7-C8-C9 | 120.7 |
| C8-C9-C10 | 118.0 |
| C9-C10-Br11 | 119.0 |
| C9-C10-C12 | 122.2 |
| Br11-C10-C12 | 118.8 |

**CN(C)/C=C\c1cccc(Br)c1**

| bond | length (Å) |
| --- | --- |
| C1-N2 | 1.452 |
| N2-C3 | 1.457 |
| N2-C4 | 1.396 |
| C4=C5 | 1.348 |
| C5-C6 | 1.464 |
| C6:C7 | 1.400 |
| C7:C8 | 1.388 |
| C8:C9 | 1.391 |
| C9:C10 | 1.389 |
| C10-Br11 | 1.892 |
| C10:C12 | 1.385 |
| C12:C6 | 1.402 |

| angle | value (degrees) |
| --- | --- |
| C1-N2-C3 | 111.3 |
| C1-N2-C4 | 113.4 |
| C3-N2-C4 | 116.1 |
| N2-C4-C5 | 128.1 |
| C4-C5-C6 | 129.4 |
| C5-C6-C7 | 119.3 |
| C5-C6-C12 | 122.2 |
| C7-C6-C12 | 118.4 |
| C6-C7-C8 | 121.1 |
| C7-C8-C9 | 120.6 |
| C8-C9-C10 | 118.2 |
| C9-C10-Br11 | 119.1 |
| C9-C10-C12 | 122.1 |
| Br11-C10-C12 | 118.8 |

**Cc1ccc(/C(O)=C\C(=O)CC2CCC2)cc1**

| bond | length (Å) |
| --- | --- |
| C1-C2 | 1.502 |
| C2:C3 | 1.392 |
| C3:C4 | 1.391 |
| C4:C5 | 1.396 |
| C5-C6 | 1.476 |
| C6-O7 | 1.361 |
| C6=C8 | 1.348 |
| C8-C9 | 1.470 |
| C9=O10 | 1.219 |
| C9-C11 | 1.518 |
| C11-C12 | 1.508 |
| C12-C13 | 1.545 |
| C13-C14 | 1.545 |
| C14-C15 | 1.545 |
| C5:C16 | 1.395 |
| C16:C17 | 1.385 |
| C17:C2 | 1.397 |
| C15-C12 | 1.544 |

| angle | value (degrees) |
| --- | --- |
| C1-C2-C3 | 121.1 |
| C1-C2-C17 | 120.6 |
| C3-C2-C17 | 118.3 |
| C2-C3-C4 | 120.8 |
| C3-C4-C5 | 120.5 |
| C4-C5-C6 | 119.2 |
| C4-C5-C16 | 119.0 |
| C6-C5-C16 | 121.7 |
| C5-C6-O7 | 114.7 |
| C5-C6-C8 | 128.5 |
| O7-C6-C8 | 116.8 |
| C6-C8-C9 | 126.6 |
| C8-C9-O10 | 124.7 |
| C8-C9-C11 | 114.5 |

**COC(=O)[C@@H]1O[C@H]1c1ccco1**

| bond | length (Å) |
| --- | --- |
| C1-O2 | 1.433 |
| O2-C3 | 1.339 |
| C3=O4 | 1.201 |
| C3-C5 | 1.496 |
| C5-O6 | 1.421 |
| O6-C7 | 1.428 |
| C7-C8 | 1.463 |
| C8:C9 | 1.358 |
| C9:C10 | 1.431 |
| C10:C11 | 1.354 |
| C11:O12 | 1.359 |
| C7-C5 | 1.471 |
| O12:C8 | 1.360 |

| angle | value (degrees) |
| --- | --- |
| C1-O2-C3 | 114.2 |
| O2-C3-O4 | 124.7 |
| O2-C3-C5 | 110.4 |
| O4-C3-C5 | 124.9 |
| C3-C5-O6 | 115.3 |
| C3-C5-C7 | 117.7 |
| O6-C5-C7 | 59.1 |
| C5-O6-C7 | 62.2 |
| O6-C7-C8 | 117.7 |
| O6-C7-C5 | 58.7 |
| C8-C7-C5 | 121.6 |
| C7-C8-C9 | 131.8 |
| C7-C8-O12 | 117.8 |
| C9-C8-O12 | 110.5 |

**C=CCC[C@@H](C=C)c1cccs1**

| bond | length (Å) |
| --- | --- |
| C1=C2 | 1.332 |
| C2-C3 | 1.497 |
| C3-C4 | 1.530 |
| C4-C5 | 1.536 |
| C5-C6 | 1.507 |
| C6=C7 | 1.332 |
| C5-C8 | 1.499 |
| C8:C9 | 1.367 |
| C9:C10 | 1.423 |
| C10:C11 | 1.364 |
| C11:S12 | 1.714 |
| S12:C8 | 1.725 |

| angle | value (degrees) |
| --- | --- |
| C1-C2-C3 | 124.6 |
| C2-C3-C4 | 112.4 |
| C3-C4-C5 | 113.3 |
| C4-C5-C6 | 110.1 |
| C4-C5-C8 | 112.0 |
| C6-C5-C8 | 114.1 |
| C5-C6-C7 | 126.6 |
| C5-C8-C9 | 127.5 |
| C5-C8-S12 | 122.1 |
| C9-C8-S12 | 110.4 |
| C8-C9-C10 | 113.4 |
| C9-C10-C11 | 112.2 |
| C10-C11-S12 | 111.6 |
| C11-S12-C8 | 92.4 |

**N[C@@H]1CN(B(O)O)[C@@H]2OCC[C@]12C=O**

| bond | length (Å) |
| --- | --- |
| N1-C2 | 1.455 |
| C2-C3 | 1.533 |
| C3-N4 | 1.459 |
| N4-B5 | 1.421 |
| B5-O6 | 1.370 |
| B5-O7 | 1.369 |
| N4-C8 | 1.425 |
| C8-O9 | 1.428 |
| O9-C10 | 1.428 |
| C10-C11 | 1.534 |
| C11-C12 | 1.536 |
| C12-C13 | 1.513 |
| C13=O14 | 1.206 |
| C12-C2 | 1.547 |
| C12-C8 | 1.549 |

| angle | value (degrees) |
| --- | --- |
| N1-C2-C3 | 114.3 |
| N1-C2-C12 | 110.9 |
| C3-C2-C12 | 101.6 |
| C2-C3-N4 | 103.3 |
| C3-N4-B5 | 125.7 |
| C3-N4-C8 | 110.5 |
| B5-N4-C8 | 123.2 |
| N4-B5-O6 | 122.2 |
| N4-B5-O7 | 118.0 |
| O6-B5-O7 | 119.7 |
| N4-C8-O9 | 111.6 |
| N4-C8-C12 | 106.8 |
| O9-C8-C12 | 104.6 |
| C8-O9-C10 | 104.8 |